Calculated electron affinities of radicals (gas phase, 298.15 K, machine-learned potential, ±2 kJ/mol):

radical	anion	electron affinity (kJ/mol)
C#CCC(=O)CC([CH2])=O	C#CCC(=O)CC([CH2-])=O	232
C#C[CH]C(=O)CC(C)=O	C#C[CH-]C(=O)CC(C)=O	236
C#CCC(=O)C([CH2])=O	C#CCC(=O)C([CH2-])=O	245
C#C[CH]C(=O)C(C)=O	C#C[CH-]C(=O)C(C)=O	245
C#CCC(=O)[CH]C(C)=O	C#CCC(=O)[CH-]C(C)=O	288
C#C[CH]C(=O)CC(=O)O	C#C[CH-]C(=O)CC(=O)O	298
C#CCC(=O)[CH]C(=O)O	C#CCC(=O)[CH-]C(=O)O	327
[C]#CCC(=O)C(C)=O	[C-]#CCC(=O)C(C)=O	337
[C]#CCC(=O)CC(C)=O	[C-]#CCC(=O)CC(C)=O	342
[C]#CCC(=O)CC(=O)O	[C-]#CCC(=O)CC(=O)O	354
C#CCC(=O)CC([O])=O	C#CCC(=O)CC(=O)[O-]	384
[C]#CC(=O)C[N+](=O)[O-]	[C-]#CC(=O)C[N+](=O)[O-]	407